# Calculated vibrations of C[Si](C)(CO)[C@H](Cl)Oc1cncc(F)n1, C8H12ClFN2O2Si (gas phase, harmonic)

Harmonic vibrations (cm^-1): 25, 30, 46, 65, 83, 109, 131, 132, 142, 149, 175, 186, 198, 234, 238, 275, 309, 342, 350, 428, 495, 509, 558, 597, 639, 674, 678, 699, 709, 733, 747, 757, 776, 803, 849, 869, 878, 891, 927, 1018, 1036, 1039, 1074, 1172, 1187, 1197, 1212, 1234, 1284, 1291, 1295, 1340, 1362, 1382, 1449, 1458, 1461, 1466, 1473, 1488, 1498, 1597, 1637, 2994, 3035, 3035, 3039, 3118, 3119, 3124, 3125, 3129, 3207, 3220, 3846
Zero-point energy: 124.5 kcal/mol
Entropy at 298.15 K (vibrations below 60 cm^-1 counted as 60): 564.5 J/(mol K)
Rotational constants (GHz): 0.791, 0.268, 0.256